Computed reaction enthalpies from bond strengths (isolated molecules, 298.15 K, bond dissociation enthalpies in kJ/mol, from a machine-learned potential, ±2 kJ/mol):

CN1CCN(CO)CC1 + S (hydrogen sulfide) -> OCN1CCN(S)CC1 + C (methane)
Broken: N-C in CN1CCN(CO)CC1 339.3, S-H in S (hydrogen sulfide) 380.5
Formed: N-S in OCN1CCN(S)CC1 265.6, C-H in C (methane) 438.0
ΔH = 719.8 - 703.6 = 16.2 kJ/mol